Calculated geometry and vibrations (isolated molecules, Å, at the energy minimum)

**CC(C)[C@@H]1C[C@@H](S)CCC1=O, C9H16OS**

Vibrational wavenumbers, cm⁻¹: 57, 85, 97, 172, 180, 200, 204, 240, 260, 283, 320, 349, 368, 415, 442, 514, 562, 607, 650, 748, 752, 828, 862, 899, 911, 931, 939, 967, 979, 1022, 1034, 1081, 1092, 1122, 1157, 1170, 1177, 1216, 1225, 1258, 1292, 1299, 1331, 1343, 1363, 1367, 1382, 1391, 1398, 1409, 1424, 1472, 1487, 1495, 1500, 1508, 1516, 1519, 1767, 2704, 2998, 3024, 3029, 3034, 3041, 3044, 3053, 3080, 3084, 3092, 3102, 3106, 3109, 3122, 3127
Zero-point energy: 6.409 eV
Entropy at 298.15 K (vibrations below 60 cm^-1 counted as 60): 450.1 J/(mol K)
Rotational constants (GHz): 1.320, 0.731, 0.561

27
C9H16OS
H 1.7769 2.1860 0.1936
C -0.4863 -0.1914 0.9112
H -0.4492 -1.1594 1.4117
H -0.7836 0.9137 2.7198
C 0.3821 -0.2245 -0.3568
C 0.3755 1.1513 -1.0053
H 0.1983 3.0600 1.8683
H 0.6040 3.2294 -0.6273
H -1.8053 -0.4035 -2.0397
H -1.5267 -0.0146 0.6290
H 0.5768 -1.1372 -2.2520
H -2.0680 -1.6818 -0.8402
H 1.5410 -2.7113 -0.5867
C -0.1254 2.2719 1.1879
H 1.6034 1.5293 3.4427
S 1.5598 0.5154 2.5714
O 0.1249 1.3258 -2.1784
H -0.0586 -2.9684 0.1130
C 0.0221 -1.3467 -1.3354
H 0.2697 -3.4848 -1.5341
C 0.4721 -2.7026 -0.8025
H 1.4208 -0.3762 -0.0356
C -1.4603 -1.3760 -1.6934
H -1.1675 2.4811 0.9282
C -0.0861 0.9157 1.8836
C 0.7251 2.2960 -0.0823
H -1.6356 -2.0975 -2.4910

**FC(F)(F)c1ccc(N2CCN=N2)cc1, C9H8F3N3**

Vibrational wavenumbers, cm⁻¹: 8, 48, 66, 118, 121, 167, 217, 244, 248, 392, 412, 417, 460, 472, 515, 531, 586, 600, 642, 694, 746, 750, 794, 832, 856, 880, 903, 936, 965, 990, 1004, 1022, 1031, 1095, 1102, 1113, 1142, 1172, 1190, 1204, 1208, 1258, 1320, 1326, 1345, 1360, 1361, 1401, 1458, 1489, 1528, 1559, 1571, 1632, 1669, 3021, 3072, 3123, 3150, 3202, 3206, 3217, 3235
Zero-point energy: 4.550 eV
Entropy at 298.15 K (vibrations below 60 cm^-1 counted as 60): 465.8 J/(mol K)
Rotational constants (GHz): 2.114, 0.253, 0.237

23
C9H8F3N3
C 1.1554 0.6896 -1.8048
F 4.4901 0.7322 -0.4658
H 2.8198 -0.4676 0.9066
C -2.0424 -0.6128 1.6964
C -0.3863 -0.0718 -0.1204
H 1.3381 1.1232 -2.7773
N -1.6874 -0.3144 0.3153
H -0.9777 0.7471 -2.0157
H -1.5952 0.1183 2.3762
N -2.7265 0.3515 -0.3027
H -1.7177 -1.6111 1.9755
H -4.0167 0.0300 2.4389
C 1.9916 -0.2042 0.2653
C 3.6313 0.5275 -1.4718
H 0.5188 -0.8454 1.6756
F 3.7433 1.5645 -2.3097
F 4.0710 -0.5528 -2.1376
N -3.7763 0.3032 0.3617
C -0.1457 0.4826 -1.3834
C -3.5558 -0.4817 1.6005
H -4.0498 -1.4432 1.4604
C 2.2286 0.3496 -0.9840
C 0.6896 -0.4141 0.7007

**C[C@@H](OCOc1cnon1)C(F)(F)F, C6H7F3N2O3**

Vibrational wavenumbers, cm⁻¹: 30, 33, 48, 68, 92, 157, 220, 227, 244, 295, 337, 355, 427, 438, 503, 546, 591, 613, 621, 688, 702, 714, 817, 866, 891, 899, 919, 997, 1019, 1036, 1060, 1108, 1132, 1173, 1196, 1207, 1214, 1225, 1322, 1337, 1384, 1415, 1427, 1432, 1463, 1498, 1499, 1510, 1524, 1630, 3064, 3066, 3095, 3152, 3154, 3168, 3283
Zero-point energy: 3.976 eV
Entropy at 298.15 K (vibrations below 60 cm^-1 counted as 60): 476.4 J/(mol K)
Rotational constants (GHz): 1.854, 0.305, 0.297

21
C6H7F3N2O3
H 1.2951 -1.4066 1.3440
C -1.9442 -2.8264 -0.3311
F 0.3841 3.6714 0.6583
N -1.6094 -3.7400 -1.1914
H -0.3949 2.6376 -1.5872
H 1.0438 1.6577 -1.9294
O 0.9847 0.1912 0.1992
F 1.2755 2.2499 2.0140
N 0.2674 -2.6636 -0.5208
C 0.2693 1.4054 0.0487
C -0.7636 -2.1565 0.0893
C 0.5621 -0.6113 1.2461
H -2.9654 -2.6700 -0.0350
H -0.5462 0.8917 -1.8503
C 0.0798 1.6725 -1.4267
F 2.2460 2.7100 0.1487
C 1.0599 2.5182 0.7195
O -0.2517 -3.6562 -1.3208
H 0.4321 -0.0571 2.1719
O -0.7305 -1.1700 0.9921
H -0.6938 1.3519 0.5606

**CC(C)c1cc(C(=O)C[N+](=O)[O-])c(C(F)F)c2c1SCN2, C13H14F2N2O3S**

Vibrational wavenumbers, cm⁻¹: 27, 38, 44, 53, 58, 64, 94, 104, 123, 141, 162, 175, 200, 219, 241, 254, 277, 284, 302, 334, 344, 382, 414, 440, 465, 503, 515, 535, 539, 555, 584, 613, 638, 661, 666, 683, 701, 769, 776, 799, 860, 879, 917, 936, 951, 958, 974, 978, 990, 1027, 1057, 1088, 1102, 1110, 1144, 1169, 1194, 1202, 1216, 1230, 1272, 1297, 1322, 1337, 1352, 1358, 1367, 1377, 1405, 1408, 1412, 1427, 1434, 1466, 1471, 1492, 1500, 1512, 1518, 1522, 1542, 1611, 1612, 1644, 1738, 3011, 3017, 3031, 3036, 3106, 3109, 3111, 3116, 3123, 3123, 3181, 3192, 3215, 3609
Zero-point energy: 7.199 eV
Entropy at 298.15 K (vibrations below 60 cm^-1 counted as 60): 620.0 J/(mol K)
Rotational constants (GHz): 0.323, 0.271, 0.171

35
C13H14F2N2O3S
C -0.4465 0.7050 -0.2370
H 3.0059 -3.1463 2.2216
H -1.0802 -0.0962 2.9333
C 1.2094 -0.7946 -1.2115
O -2.4587 -0.5832 -2.8731
H 0.9685 1.2888 3.2631
N -2.5115 0.5607 -2.4512
H 1.5032 -1.1371 -3.3448
C 1.9371 -1.3792 -2.3842
H -2.7597 1.6547 2.8934
C -2.2479 1.4066 1.9646
H -1.5379 1.6108 -3.9601
C 0.0109 1.7427 3.0102
H -1.5408 2.4122 -2.3640
C 0.2428 0.2238 -1.3479
O -3.3784 1.0123 -1.7197
H -1.1883 1.4792 -0.3618
H 1.4294 -3.7047 1.5969
F 3.2378 -0.9843 -2.3858
S 1.2693 -1.5455 2.6597
C -1.4161 1.4712 -2.8906
C 0.7510 -0.7765 1.1710
C 2.1013 -2.8480 1.6992
H -2.1213 2.3357 1.4074
C -0.0386 0.8472 -2.6614
H -0.4602 2.0838 3.9318
C -0.9039 0.7599 2.2740
C -0.2026 0.2213 1.0509
H 0.2049 2.6135 2.3825
N 2.4102 -2.2242 0.4245
C 1.4604 -1.2820 0.0676
H -2.8916 0.7476 1.3831
O 0.7724 0.9279 -3.5592
F 1.9665 -2.7501 -2.2768
H 2.7034 -2.8530 -0.3058